# Conformers, calculated (gas phase, atoms numbered as in the SMILES, hydrogens last, ±0.1 kcal/mol)

## C=C[C@]1(Cl)C[C@H]2C[C@@H]([N+](=O)[O-])[C@@]2(C(=O)Oc2ccccn2)C1

| conformer | shape | energy above the lowest (kcal/mol) |
| --- | --- | --- |
| 1 | C1-C2-C3-Cl4 125°; C7-C8-N9-O10 164°; C8-C12-C13-O14 -58°; C12-C13-O15-C16 179°; C13-O15-C16-C17 79° | 0.00 |
| 2 | C1-C2-C3-Cl4 -115°; C7-C8-N9-O10 152°; C8-C12-C13-O14 3°; C12-C13-O15-C16 174°; C13-O15-C16-C17 61° | 0.59 |
| 3 | C1-C2-C3-Cl4 129°; C7-C8-N9-O10 -25°; C8-C12-C13-O14 -65°; C12-C13-O15-C16 -175°; C13-O15-C16-C17 -105° | 1.13 |
| 4 | C1-C2-C3-Cl4 125°; C7-C8-N9-O10 -24°; C8-C12-C13-O14 -55°; C12-C13-O15-C16 179°; C13-O15-C16-C17 -53° | 1.16 |
| 5 | C1-C2-C3-Cl4 -118°; C7-C8-N9-O10 -168°; C8-C12-C13-O14 -82°; C12-C13-O15-C16 177°; C13-O15-C16-C17 104° | 1.53 |

## C=C[C@]1(Cl)CC[C@H](C(F)F)[C@@]1(NC)C(C)=O

| conformer | shape | energy above the lowest (kcal/mol) |
| --- | --- | --- |
| 1 | C1-C2-C3-Cl4 122°; C6-C7-C8-F9 58°; C7-C11-N12-C13 93°; C7-C11-C14-C15 7° | 0.00 |
| 2 | C1-C2-C3-Cl4 13°; C6-C7-C8-F9 61°; C7-C11-N12-C13 87°; C7-C11-C14-C15 166° | 0.92 |
| 3 | C1-C2-C3-Cl4 136°; C6-C7-C8-F9 65°; C7-C11-N12-C13 86°; C7-C11-C14-C15 169° | 2.14 |
| 4 | C1-C2-C3-Cl4 -4°; C6-C7-C8-F9 -49°; C7-C11-N12-C13 81°; C7-C11-C14-C15 168° | 2.92 |
| 5 | C1-C2-C3-Cl4 108°; C6-C7-C8-F9 -174°; C7-C11-N12-C13 -173°; C7-C11-C14-C15 -5° | 3.82 |

## C=C[C@]1(Cl)CC[C@@H](C(F)F)[C@@]1(NC)C(C)=O

| conformer | shape | energy above the lowest (kcal/mol) |
| --- | --- | --- |
| 1 | C1-C2-C3-Cl4 -6°; C6-C7-C8-F9 -73°; C7-C11-N12-C13 49°; C7-C11-C14-C15 -148° | 0.00 |
| 2 | C1-C2-C3-Cl4 126°; C6-C7-C8-F9 -74°; C7-C11-N12-C13 -23°; C7-C11-C14-C15 -148° | 0.38 |
| 3 | C1-C2-C3-Cl4 127°; C6-C7-C8-F9 175°; C7-C11-N12-C13 -28°; C7-C11-C14-C15 -142° | 0.47 |
| 4 | C1-C2-C3-Cl4 136°; C6-C7-C8-F9 -66°; C7-C11-N12-C13 -173°; C7-C11-C14-C15 -97° | 1.50 |
| 5 | C1-C2-C3-Cl4 2°; C6-C7-C8-F9 -58°; C7-C11-N12-C13 61°; C7-C11-C14-C15 -171° | 2.25 |

## C=C[C@]1(F)C[C@H](C(F)F)[C@@H](N)N1

| conformer | shape | energy above the lowest (kcal/mol) |
| --- | --- | --- |
| 1 | C1-C2-C3-F4 -142°; C5-C6-C7-F8 179°; C6-C10-N11-H21 -71° | 0.00 |
| 2 | C1-C2-C3-F4 -142°; C5-C6-C7-F8 -61°; C6-C10-N11-H21 -73° | 0.35 |
| 3 | C1-C2-C3-F4 -4°; C5-C6-C7-F8 64°; C6-C10-N11-H21 71° | 0.71 |
| 4 | C1-C2-C3-F4 115°; C5-C6-C7-F8 179°; C6-C10-N11-H21 -72° | 1.30 |
| 5 | C1-C2-C3-F4 120°; C5-C6-C7-F8 64°; C6-C10-N11-H21 71° | 1.74 |

## C=C[C@]1(F)C[C@@H](C(F)F)[C@@H](N)N1

| conformer | shape | energy above the lowest (kcal/mol) |
| --- | --- | --- |
| 1 | C1-C2-C3-F4 -138°; C5-C6-C7-F8 -59°; C6-C10-N11-H21 -165° | 0.00 |
| 2 | C1-C2-C3-F4 112°; C5-C6-C7-F8 46°; C6-C10-N11-H21 -173° | 2.22 |
| 3 | C1-C2-C3-F4 -2°; C5-C6-C7-F8 -58°; C6-C10-N11-H21 -65° | 2.74 |
| 4 | C1-C2-C3-F4 -145°; C5-C6-C7-F8 -176°; C6-C10-N11-H21 75° | 3.31 |
| 5 | C1-C2-C3-F4 -10°; C5-C6-C7-F8 -176°; C6-C10-N11-H21 -174° | 3.45 |

## C=C[C@]1(F)C[C@H](F)Sc2c(N)ncc(F)c21

| conformer | shape | energy above the lowest (kcal/mol) |
| --- | --- | --- |
| 1 | C1-C2-C3-F4 -1°; C9-C10-N11-H23 -37° | 0.00 |
| 2 | C1-C2-C3-F4 -131°; C9-C10-N11-H23 -36° | 0.71 |
| 3 | C1-C2-C3-F4 170°; C9-C10-N11-H23 167° | 1.88 |
| 4 | C1-C2-C3-F4 10°; C9-C10-N11-H23 -168° | 2.29 |
| 5 | C1-C2-C3-F4 -176°; C9-C10-N11-H23 -168° | 2.83 |